Proton affinities of CC(C)(C)c1c[nH]c(C(N)=O)n1 (calculated, isolated molecules, 298.15 K, ±0.5 kcal/mol)

ion formed: atom | proton affinity (kcal/mol)
CC(C)(C)c1c[nH]c(C(N)=O)[nH+]1: N | 221.9
CC(C)(C)c1c[nH]c(C(N)=[OH+])n1: O | 210.2